Conformers (computed, gas phase, atoms numbered as in the SMILES, hydrogens last, ±0.4 kJ/mol)

CN(C)[C@]1(Br)CC[C@@](S)(C(F)(F)F)C[C@H](O)C1:

| conformer | shape | relative energy (kJ/mol) |
| --- | --- | --- |
| 1 | C1-N2-C4-Br5 68°; C7-C8-S9-H28 58°; C7-C8-C10-F11 -177°; C14-C15-O16-H32 67° | 0.00 |
| 2 | C1-N2-C4-Br5 -67°; C7-C8-S9-H28 -171°; C7-C8-C10-F11 68°; C14-C15-O16-H32 -62° | 5.51 |
| 3 | C1-N2-C4-Br5 -74°; C7-C8-S9-H28 177°; C7-C8-C10-F11 -58°; C14-C15-O16-H32 -64° | 7.60 |
| 4 | C1-N2-C4-Br5 72°; C7-C8-S9-H28 63°; C7-C8-C10-F11 -62°; C14-C15-O16-H32 57° | 9.95 |
| 5 | C1-N2-C4-Br5 -75°; C7-C8-S9-H28 58°; C7-C8-C10-F11 56°; C14-C15-O16-H32 65° | 14.65 |

CN(C)[C@]1(Br)CC[C@@](S)(C(F)(F)F)C[C@@H](O)C1:

| conformer | shape | relative energy (kJ/mol) |
| --- | --- | --- |
| 1 | C1-N2-C4-Br5 68°; C7-C8-S9-H28 46°; C7-C8-C10-F11 -62°; C14-C15-O16-H32 -61° | 0.00 |
| 2 | C1-N2-C4-Br5 68°; C7-C8-S9-H28 46°; C7-C8-C10-F11 -62°; C14-C15-O16-H32 61° | 2.31 |
| 3 | C1-N2-C4-Br5 76°; C7-C8-S9-H28 56°; C7-C8-C10-F11 -61°; C14-C15-O16-H32 69° | 10.13 |
| 4 | C1-N2-C4-Br5 -78°; C7-C8-S9-H28 -179°; C7-C8-C10-F11 -179°; C14-C15-O16-H32 78° | 10.20 |
| 5 | C1-N2-C4-Br5 57°; C7-C8-S9-H28 -55°; C7-C8-C10-F11 60°; C14-C15-O16-H32 74° | 22.64 |

O=C1OC[C@H](S)[C@H]1CO:

| conformer | shape | relative energy (kJ/mol) |
| --- | --- | --- |
| 1 | C4-C5-S6-H13 -63°; C5-C7-C8-O9 -178°; C7-C8-O9-H17 -56°; hydrogen bond O9-H···O1 2.14 Å | 0.00 |
| 2 | C4-C5-S6-H13 73°; C5-C7-C8-O9 -178°; C7-C8-O9-H17 -57°; hydrogen bond O9-H···O1 2.13 Å | 1.45 |
| 3 | C4-C5-S6-H13 167°; C5-C7-C8-O9 -180°; C7-C8-O9-H17 -55°; hydrogen bond O9-H···O1 2.11 Å | 2.97 |
| 4 | C4-C5-S6-H13 -174°; C5-C7-C8-O9 -63°; C7-C8-O9-H17 -176° | 8.17 |
| 5 | C4-C5-S6-H13 73°; C5-C7-C8-O9 -75°; C7-C8-O9-H17 61° | 10.15 |

O=C1OC[C@H](S)[C@@H]1CO:

| conformer | shape | relative energy (kJ/mol) |
| --- | --- | --- |
| 1 | C4-C5-S6-H13 -59°; C5-C7-C8-O9 -54°; C7-C8-O9-H17 -163° | 0.00 |
| 2 | C4-C5-S6-H13 -54°; C5-C7-C8-O9 174°; C7-C8-O9-H17 60°; hydrogen bond O9-H···O1 2.16 Å | 0.16 |
| 3 | C4-C5-S6-H13 63°; C5-C7-C8-O9 176°; C7-C8-O9-H17 59°; hydrogen bond O9-H···O1 2.12 Å | 2.71 |
| 4 | C4-C5-S6-H13 -59°; C5-C7-C8-O9 56°; C7-C8-O9-H17 -82° | 3.65 |
| 5 | C4-C5-S6-H13 -56°; C5-C7-C8-O9 -179°; C7-C8-O9-H17 46°; hydrogen bond O9-H···O1 2.16 Å | 6.00 |

CC(C)(C)[C@H]1CCc2cnncc2C1:

| conformer | shape | relative energy (kJ/mol) |
| --- | --- | --- |
| 1 | C1-C2-C5-C6 69° | 0.00 |
| 2 | C1-C2-C5-C6 -82° | 10.66 |

C1CCC[C@H]2OCCCC[C@@H]2CC1:

| conformer | shape | relative energy (kJ/mol) |
| --- | --- | --- |
| 1 | differs in other angles | 0.00 |
| 2 | differs in other angles | 2.08 |
| 3 | differs in other angles | 5.34 |
| 4 | differs in other angles | 9.74 |
| 5 | differs in other angles | 16.17 |